## Conformers (computed, gas phase, atoms numbered as in the SMILES, hydrogens last, from a machine-learned potential, ±0.1 kcal/mol)

### C#CCC(=O)/C=C(\O)[C@H]1CO1

conformer: shape | energy above the lowest (kcal/mol)
1: C2-C3-C4-O5 -170°; C3-C4-C6-C7 179°; C6-C7-O8-H16 0°; C6-C7-C9-C10 -62°; hydrogen bond O8-H···O5 1.64 Å | 0.00
2: C2-C3-C4-O5 157°; C3-C4-C6-C7 -178°; C6-C7-O8-H16 1°; C6-C7-C9-C10 153°; hydrogen bond O8-H···O5 1.66 Å | 0.69
3: C2-C3-C4-O5 -2°; C3-C4-C6-C7 179°; C6-C7-O8-H16 1°; C6-C7-C9-C10 -64°; hydrogen bond O8-H···O5 1.67 Å | 1.08

### CS[C@H]1CC[C@H]1CN

1: C1-S2-C3-C4 171°; C5-C6-C7-N8 176°; C6-C7-N8-H20 -82° | 0.00
2: C1-S2-C3-C4 77°; C5-C6-C7-N8 171°; C6-C7-N8-H20 -61° | 0.68
3: C1-S2-C3-C4 175°; C5-C6-C7-N8 -176°; C6-C7-N8-H20 -179° | 0.82
4: C1-S2-C3-C4 71°; C5-C6-C7-N8 -72°; C6-C7-N8-H20 -68° | 1.47
5: C1-S2-C3-C4 176°; C5-C6-C7-N8 45°; C6-C7-N8-H20 -55° | 1.48

### CS[C@H]1CC[C@@H]1CN

1: C1-S2-C3-C4 71°; C5-C6-C7-N8 -172°; C6-C7-N8-H20 -65° | 0.00
2: C1-S2-C3-C4 77°; C5-C6-C7-N8 -50°; C6-C7-N8-H20 79° | 0.57
3: C1-S2-C3-C4 74°; C5-C6-C7-N8 68°; C6-C7-N8-H20 -56° | 0.65
4: C1-S2-C3-C4 -54°; C5-C6-C7-N8 69°; C6-C7-N8-H20 -56° | 0.78
5: C1-S2-C3-C4 177°; C5-C6-C7-N8 64°; C6-C7-N8-H20 59° | 0.79